## Calculated bonds broken and formed (gas phase, 298.15 K, bond dissociation enthalpies in kJ/mol, ±2 kJ/mol)

COC1CCC(Cc2nncs2)C(NC(C)=O)N1 + [H][H] -> C + COC1CCC(Cc2nncs2)C(NC=O)N1; broken C-C in COC1CCC(Cc2nncs2)C(NC(C)=O)N1 375.3, H-H in [H][H] 435.4; formed C-H in C 438.0, C-H in COC1CCC(Cc2nncs2)C(NC=O)N1 387.2; ΔH 810.7 - 825.2 = -14.5 kJ/mol

CSCNC(=O)C(N)CN + Cl -> CSCCl + NCC(N)C(N)=O; broken C-N in CSCNC(=O)C(N)CN 385.4, Cl-H in Cl 431.1; formed C-Cl in CSCCl 318.0, N-H in NCC(N)C(N)=O 483.9; ΔH 816.5 - 801.9 = 14.6 kJ/mol